Conformers, computed (gas phase, atoms numbered as in the SMILES, hydrogens last, from a machine-learned potential, ±0.4 kJ/mol):

**OC[C@H]1CCC[C@@H]2C[C@H](Cl)CS[C@@H]12**

| conformer | shape | energy above the lowest (kJ/mol) |
| --- | --- | --- |
| 1 | H14-O1-C2-C3 74°; O1-C2-C3-C4 155°; C2 on C3 axial; C8 on C7 equatorial; S12 on C13 equatorial; C6 on C7 equatorial; Cl10 on C9 equatorial; C3 on C13 equatorial | 0.00 |
| 2 | H14-O1-C2-C3 173°; O1-C2-C3-C4 55°; C2 on C3 axial; C8 on C7 equatorial; S12 on C13 equatorial; C6 on C7 equatorial; Cl10 on C9 equatorial; C3 on C13 equatorial | 0.40 |
| 3 | H14-O1-C2-C3 -172°; O1-C2-C3-C4 -64°; C2 on C3 axial; C8 on C7 equatorial; S12 on C13 equatorial; C6 on C7 equatorial; Cl10 on C9 equatorial; C3 on C13 equatorial | 4.33 |
| 4 | H14-O1-C2-C3 76°; O1-C2-C3-C4 176° | 16.10 |
| 5 | H14-O1-C2-C3 -178°; O1-C2-C3-C4 64° | 24.76 |

**O[C@H]1CO[C@H]2CNCC[C@H]2C1**

| conformer | shape | energy above the lowest (kJ/mol) |
| --- | --- | --- |
| 1 | H12-O1-C2-C3 -59° | 0.00 |
| 2 | H12-O1-C2-C3 -170° | 4.51 |
| 3 | H12-O1-C2-C3 -66° | 10.13 |
| 4 | H12-O1-C2-C3 172° | 10.53 |

**O[C@H]1CO[C@H]2CNCC[C@@H]2C1**

| conformer | shape | energy above the lowest (kJ/mol) |
| --- | --- | --- |
| 1 | H12-O1-C2-C3 -39°; O1 on C2 axial; C6 on C5 equatorial; C9 on C10 equatorial; O4 on C5 equatorial; C11 on C10 equatorial | 0.00 |
| 2 | H12-O1-C2-C3 -178°; O1 on C2 axial; C6 on C5 equatorial; C9 on C10 equatorial; O4 on C5 equatorial; C11 on C10 equatorial | 9.30 |
| 3 | H12-O1-C2-C3 -39° | 27.10 |
| 4 | H12-O1-C2-C3 -42° | 27.30 |
| 5 | H12-O1-C2-C3 69° | 30.40 |

**CC(=O)N[C@H]1C[C@H](C)[C@H](P(C)C)N1**

| conformer | shape | energy above the lowest (kJ/mol) |
| --- | --- | --- |
| 1 | C1-C2-N4-C5 174°; C2-N4-C5-C6 71°; C7-C9-P10-C11 165° | 0.00 |
| 2 | C1-C2-N4-C5 176°; C2-N4-C5-C6 79°; C7-C9-P10-C11 90° | 0.54 |
| 3 | C1-C2-N4-C5 -178°; C2-N4-C5-C6 -174°; C7-C9-P10-C11 -75° | 1.49 |
| 4 | C1-C2-N4-C5 174°; C2-N4-C5-C6 80°; C7-C9-P10-C11 -176° | 2.82 |
| 5 | C1-C2-N4-C5 177°; C2-N4-C5-C6 -62°; C7-C9-P10-C11 74° | 8.31 |

**CC(=O)N[C@H]1C[C@H](C)[C@@H](P(C)C)N1**

| conformer | shape | energy above the lowest (kJ/mol) |
| --- | --- | --- |
| 1 | C1-C2-N4-C5 174°; C2-N4-C5-C6 79°; C7-C9-P10-C11 171° | 0.00 |
| 2 | C1-C2-N4-C5 -179°; C2-N4-C5-C6 83°; C7-C9-P10-C11 -68° | 2.82 |
| 3 | C1-C2-N4-C5 174°; C2-N4-C5-C6 80°; C7-C9-P10-C11 -85° | 3.37 |
| 4 | C1-C2-N4-C5 172°; C2-N4-C5-C6 173°; C7-C9-P10-C11 169° | 4.58 |
| 5 | C1-C2-N4-C5 -178°; C2-N4-C5-C6 96°; C7-C9-P10-C11 169° | 7.09 |

**CCO[C@H]1C[C@](NC)([C@@H](C)c2ncsn2)C[C@@](CN)(SC)[C@H]1O**

| conformer | shape | energy above the lowest (kJ/mol) |
| --- | --- | --- |
| 1 | C1-C2-O3-C4 -79°; C2-O3-C4-C5 130°; C5-C6-N7-C8 175°; C5-C6-C9-C10 -49°; C6-C9-C11-N12 -68°; O3 on C4 axial; N7 on C6 axial; C9 on C6 equatorial; C18 on C17 equatorial; S20 on C17 axial; O23 on C22 equatorial; hydrogen bond N7-H···O3 2.12 Å; hydrogen bond O23-H···N19 1.95 Å | 0.00 |
| 2 | C1-C2-O3-C4 83°; C2-O3-C4-C5 89°; C5-C6-N7-C8 54°; C5-C6-C9-C10 70°; C6-C9-C11-N12 137°; O3 on C4 equatorial; N7 on C6 equatorial; C9 on C6 axial; C18 on C17 axial; S20 on C17 equatorial; O23 on C22 axial; hydrogen bond N7-H···N15 2.26 Å | 10.84 |
| 3 | C1-C2-O3-C4 172°; C2-O3-C4-C5 69°; C5-C6-N7-C8 -177°; C5-C6-C9-C10 71°; C6-C9-C11-N12 -96°; hydrogen bond O23-H···N7 1.88 Å | 11.14 |
| 4 | C1-C2-O3-C4 171°; C2-O3-C4-C5 -74°; C5-C6-N7-C8 -71°; C5-C6-C9-C10 -65°; C6-C9-C11-N12 -61°; hydrogen bond O23-H···N7 1.80 Å | 14.96 |
| 5 | C1-C2-O3-C4 60°; C2-O3-C4-C5 65°; C5-C6-N7-C8 -51°; C5-C6-C9-C10 -178°; C6-C9-C11-N12 -77°; hydrogen bond N19-H···O23 2.26 Å; hydrogen bond O23-H···O3 1.87 Å | 17.02 |